**Reaction thermochemistry, computed (gas phase, 298.15 K, ±0.02 to 0.05 eV)**

reaction: type | heat of reaction (eV) | ΔG (eV)
acetic acid (CC(=O)O) + CS(=O)C1CCC(O)C1 → CC(=O)OC1CCC(S(C)=O)C1 + water (O): reverse of the hydrolysis of the C(=O)-O bond | -0.063 | 0.004
CC(=O)OC1CC(S(C)=O)CC1Cl + hydrogen chloride (Cl) → CC(=O)OC1CCC(S(C)=O)C1 + chlorine (ClCl): reverse of the chlorination of a saturated carbon | 1.329 | 1.301
CC(=O)OC1CCC(S(=O)CCl)C1 + hydrogen chloride (Cl) → CC(=O)OC1CCC(S(C)=O)C1 + chlorine (ClCl): reverse of the chlorination of a saturated carbon | 1.003 | 1.005
ethane (CC) + CS(=O)C1CCC(OC=O)C1 → CC(=O)OC1CCC(S(C)=O)C1 + methane (C): reverse of the exchange of groups with methane | -0.441 | -0.390
COC(=O)C(Cl)CO + water (O) → O=C(O)C(Cl)CO + methanol (CO): reverse of the esterification with methanol | 0.244 | 0.192
O=C(O)C=CO + hydrogen chloride (Cl) → O=C(O)C(Cl)CO: reverse of the loss of hydrogen chloride | 0.063 | 0.492
O=CC(Cl)C(=O)O + hydrogen ([H][H]) → O=C(O)C(Cl)CO: reverse of the loss of hydrogen from the alcohol | -1.038 | -0.627
OCCCl + carbon dioxide (O=C=O) → O=C(O)C(Cl)CO: reverse of the loss of carbon dioxide | 0.391 | 0.860
CC(C)c1cc(C#N)cc(Cc2ccccc2)c1 → N#Cc1cc(Cc2ccccc2)cc(C2CC2)c1 + hydrogen ([H][H]): reverse of the opening of the three-membered ring with hydrogen | 1.584 | 1.244
CCCc1cc(C#N)cc(Cc2ccccc2)c1 → N#Cc1cc(Cc2ccccc2)cc(C2CC2)c1 + hydrogen ([H][H]): reverse of the opening of the three-membered ring with hydrogen | 1.541 | 1.203
N#Cc1cc(Cc2ccccc2)c([N+](=O)[O-])c(C2CC2)c1 + water (O) → N#Cc1cc(Cc2ccccc2)cc(C2CC2)c1 + nitric acid (O[N+](=O)[O-]): reverse of the nitration of the aromatic ring with nitric acid | 1.107 | 1.032
N#Cc1cc(Cc2cccc([N+](=O)[O-])c2)cc(C2CC2)c1 + water (O) → N#Cc1cc(Cc2ccccc2)cc(C2CC2)c1 + nitric acid (O[N+](=O)[O-]): reverse of the nitration of the aromatic ring with nitric acid | 1.268 | 1.194
acetic acid (CC(=O)O) + COc1ccnc(O)n1 → COc1ccnc(OC(C)=O)n1 + water (O): reverse of the hydrolysis of the C(=O)-O bond | 0.349 | 0.391
ethane (CC) + COc1ccnc(OC=O)n1 → COc1ccnc(OC(C)=O)n1 + methane (C): reverse of the exchange of groups with methane | -0.428 | -0.404
COc1nc(OC(C)=O)ncc1[N+](=O)[O-] + water (O) → COc1ccnc(OC(C)=O)n1 + nitric acid (O[N+](=O)[O-]): reverse of the nitration of the aromatic ring with nitric acid | 0.932 | 0.873
COc1nc(OC(C)=O)ncc1Cl + hydrogen chloride (Cl) → COc1ccnc(OC(C)=O)n1 + chlorine (ClCl): reverse of the chlorination of the aromatic ring | 1.113 | 1.092
Oc1cc(CCCl)on1 + hydrogen chloride (Cl) → CCc1cc(O)no1 + chlorine (ClCl): reverse of the chlorination of a saturated carbon | 1.197 | 1.169
CCc1onc(O)c1Cl + hydrogen chloride (Cl) → CCc1cc(O)no1 + chlorine (ClCl): reverse of the chlorination of the aromatic ring | 1.063 | 1.046
CCc1onc(O)c1[N+](=O)[O-] + water (O) → CCc1cc(O)no1 + nitric acid (O[N+](=O)[O-]): reverse of the nitration of the aromatic ring with nitric acid | 1.171 | 1.090
ethane (CC) + Cc1cc(O)no1 → CCc1cc(O)no1 + methane (C): reverse of the exchange of groups with methane | -0.099 | -0.060
CC(C)N1CCC(C(C)(C)C)CC1=O → CC(C)(C)C1CCN(C2CC2)C(=O)C1 + hydrogen ([H][H]): reverse of the opening of the three-membered ring with hydrogen | 1.704 | 1.356
CC(C)(C)C1CCN(C2CC2Cl)C(=O)C1 + hydrogen chloride (Cl) → CC(C)(C)C1CCN(C2CC2)C(=O)C1 + chlorine (ClCl): reverse of the chlorination of a saturated carbon | 1.202 | 1.177
CC(C)(C)C1CCN(C2CC2)C(=O)C1Cl + hydrogen chloride (Cl) → CC(C)(C)C1CCN(C2CC2)C(=O)C1 + chlorine (ClCl): reverse of the chlorination of a saturated carbon | 1.148 | 1.101
CCCN1CCC(C(C)(C)C)CC1=O → CC(C)(C)C1CCN(C2CC2)C(=O)C1 + hydrogen ([H][H]): reverse of the opening of the three-membered ring with hydrogen | 1.649 | 1.321
CC(=O)NCNS(=O)(=O)c1cc(Cl)cc(Cl)c1 + hydrogen chloride (Cl) → CC(=O)NCNS(=O)(=O)c1cccc(Cl)c1 + chlorine (ClCl): reverse of the chlorination of the aromatic ring | 1.148 | 1.139
CC(=O)NCNS(=O)(=O)c1cccc(Cl)c1Cl + hydrogen chloride (Cl) → CC(=O)NCNS(=O)(=O)c1cccc(Cl)c1 + chlorine (ClCl): reverse of the chlorination of the aromatic ring | 0.986 | 0.967
acetic acid (CC(=O)O) + NCNS(=O)(=O)c1cccc(Cl)c1 → CC(=O)NCNS(=O)(=O)c1cccc(Cl)c1 + water (O): reverse of the hydrolysis of the C(=O)-N bond | -0.375 | -0.264
CC(=O)NCNS(=O)(=O)c1ccc([N+](=O)[O-])c(Cl)c1 + water (O) → CC(=O)NCNS(=O)(=O)c1cccc(Cl)c1 + nitric acid (O[N+](=O)[O-]): reverse of the nitration of the aromatic ring with nitric acid | 0.945 | 0.872
ClCCCSCBr → C=CCSCBr + hydrogen chloride (Cl): reverse of the addition of hydrogen chloride to the C=C bond | 0.574 | 0.106
CC(O)CSCBr → C=CCSCBr + water (O): reverse of the addition of water to the C=C bond | 0.533 | 0.040
BrCSCC1CC=CCC1 → C=CCSCBr + 1,3-butadiene (C=CC=C): reverse of the Diels-Alder reaction with 1,3-butadiene | 1.668 | 1.018
OCCCSCBr → C=CCSCBr + water (O): reverse of the addition of water to the C=C bond | 0.334 | -0.173
O=C(OC1CCCNCC1)C1CCCNC1Cl + hydrogen chloride (Cl) → O=C(OC1CCCNCC1)C1CCCNC1 + chlorine (ClCl): reverse of the chlorination of a saturated carbon | 1.400 | 1.372
O=C(OC1CCCNCC1Cl)C1CCCNC1 + hydrogen chloride (Cl) → O=C(OC1CCCNCC1)C1CCCNC1 + chlorine (ClCl): reverse of the chlorination of a saturated carbon | 1.233 | 1.212
O=C(O)C1CCCNC1 + OC1CCCNCC1 → O=C(OC1CCCNCC1)C1CCCNC1 + water (O): reverse of the hydrolysis of the C(=O)-O bond | -0.115 | -0.039
CC1CCCNC1 + O=COC1CCCNCC1 → O=C(OC1CCCNCC1)C1CCCNC1 + methane (C): reverse of the exchange of groups with methane | -0.395 | -0.275
CC(=S)[N+](=O)[O-] + Cc1ccncc1 → O=[N+]([O-])C(=S)Cc1ccncc1 + methane (C): reverse of the exchange of groups with methane | -0.050 | 0.078
NC(=S)Cc1ccncc1 + 2 water (O) → O=[N+]([O-])C(=S)Cc1ccncc1 + 3 hydrogen ([H][H]): reverse of the reduction of the nitro group with hydrogen | 5.597 | 5.449
O=[N+]([O-])C(=S)Cc1ccnc([N+](=O)[O-])c1 + water (O) → O=[N+]([O-])C(=S)Cc1ccncc1 + nitric acid (O[N+](=O)[O-]): reverse of the nitration of the aromatic ring with nitric acid | 1.199 | 1.124
O=[N+]([O-])C(=S)Cc1ccncc1Cl + hydrogen chloride (Cl) → O=[N+]([O-])C(=S)Cc1ccncc1 + chlorine (ClCl): reverse of the chlorination of the aromatic ring | 1.242 | 1.204
O=C(CCl)Nc1cccnc1O + hydrogen chloride (Cl) → CC(=O)Nc1cccnc1O + chlorine (ClCl): reverse of the chlorination of a saturated carbon | 1.143 | 1.092
CC(=O)Nc1cc([N+](=O)[O-])cnc1O + water (O) → CC(=O)Nc1cccnc1O + nitric acid (O[N+](=O)[O-]): reverse of the nitration of the aromatic ring with nitric acid | 1.229 | 1.168
CC(=O)Nc1ccc(Cl)nc1O + hydrogen chloride (Cl) → CC(=O)Nc1cccnc1O + chlorine (ClCl): reverse of the chlorination of the aromatic ring | 1.295 | 1.272
ethane (CC) + O=CNc1cccnc1O → CC(=O)Nc1cccnc1O + methane (C): reverse of the exchange of groups with methane | -0.385 | -0.380
C1=C2NCSC2CCC1 + hydrogen chloride (Cl) → ClC12CCCCC1SCN2: reverse of the loss of hydrogen chloride | -0.718 | -0.212
ClC12CCCCC1(Cl)SCN2 + hydrogen chloride (Cl) → ClC12CCCCC1SCN2 + chlorine (ClCl): reverse of the chlorination of a saturated carbon | 1.157 | 1.113
C1CCC2=C(C1)NCS2 + hydrogen chloride (Cl) → ClC12CCCCC1SCN2: reverse of the loss of hydrogen chloride | -0.658 | -0.154
ClC1NC2(Cl)CCCCC2S1 + hydrogen chloride (Cl) → ClC12CCCCC1SCN2 + chlorine (ClCl): reverse of the chlorination of a saturated carbon | 1.240 | 1.211